# Vibrations, computed (gas phase, harmonic)

## CC(=O)[C@]1(O[C@@H](C)CN)NCNC[C@@H]1[Si](C)(C)CS, C12H27N3O2SSi

Vibrational wavenumbers, cm⁻¹: 14, 27, 45, 58, 69, 108, 114, 126, 127, 139, 146, 154, 159, 172, 174, 193, 207, 214, 217, 222, 231, 256, 264, 274, 291, 318, 332, 350, 376, 415, 428, 448, 477, 524, 554, 585, 596, 621, 635, 652, 686, 690, 704, 756, 778, 790, 807, 824, 833, 850, 856, 874, 881, 918, 920, 925, 958, 978, 982, 1019, 1039, 1050, 1065, 1091, 1101, 1124, 1129, 1129, 1142, 1156, 1169, 1184, 1187, 1205, 1246, 1253, 1271, 1285, 1290, 1318, 1347, 1356, 1364, 1376, 1385, 1396, 1401, 1412, 1434, 1439, 1455, 1462, 1469, 1470, 1478, 1481, 1488, 1489, 1502, 1503, 1509, 1515, 1553, 1659, 1762, 2704, 2989, 3003, 3024, 3029, 3031, 3034, 3039, 3042, 3050, 3066, 3080, 3085, 3090, 3099, 3113, 3114, 3114, 3125, 3129, 3140, 3161, 3163, 3414, 3495, 3499, 3585
Zero-point energy: 1034 kJ/mol
Entropy at 298.15 K (vibrations below 60 cm^-1 counted as 60): 677.3 J/(mol K)
Rotational constants (GHz): 0.383, 0.238, 0.232

## CC(=O)[C@]1(OC(F)(F)F)CCN(C(=O)O)[C@H]1NO, C8H11F3N2O5

Vibrational wavenumbers, cm⁻¹: 40, 65, 71, 83, 91, 96, 123, 141, 158, 170, 200, 218, 232, 280, 287, 300, 321, 358, 381, 401, 442, 480, 519, 526, 535, 587, 615, 626, 647, 674, 692, 721, 778, 782, 845, 873, 912, 915, 924, 997, 1011, 1034, 1053, 1096, 1108, 1132, 1156, 1198, 1204, 1217, 1228, 1259, 1265, 1271, 1282, 1304, 1341, 1360, 1378, 1395, 1398, 1404, 1469, 1476, 1486, 1492, 1519, 1531, 1777, 1807, 3056, 3059, 3084, 3106, 3122, 3136, 3146, 3169, 3508, 3811, 3816
Zero-point energy: 561 kJ/mol
Entropy at 298.15 K (vibrations below 60 cm^-1 counted as 60): 557.6 J/(mol K)
Rotational constants (GHz): 0.726, 0.334, 0.283

## CC(=O)[C@]1(O[C@H]2CCOO2)CC[C@@H](F)CN1, C10H16FNO4

Vibrational wavenumbers, cm⁻¹: 38, 45, 76, 87, 104, 118, 138, 153, 189, 210, 286, 306, 313, 356, 370, 405, 423, 478, 515, 556, 576, 595, 616, 664, 681, 695, 768, 793, 811, 820, 870, 899, 918, 933, 955, 977, 991, 995, 1015, 1032, 1039, 1055, 1084, 1107, 1118, 1130, 1152, 1171, 1183, 1200, 1243, 1253, 1256, 1290, 1314, 1322, 1336, 1343, 1352, 1374, 1382, 1389, 1392, 1396, 1411, 1476, 1483, 1487, 1492, 1495, 1511, 1513, 1516, 1768, 3049, 3050, 3052, 3059, 3064, 3076, 3095, 3112, 3113, 3114, 3121, 3131, 3139, 3156, 3181, 3523
Zero-point energy: 699 kJ/mol
Entropy at 298.15 K (vibrations below 60 cm^-1 counted as 60): 514.8 J/(mol K)
Rotational constants (GHz): 1.041, 0.341, 0.298

## CC(=O)[C@]1(O[C@@H]2CCOO2)CC[C@H](F)CN1, C10H16FNO4

Vibrational wavenumbers, cm⁻¹: 30, 52, 61, 100, 111, 121, 160, 175, 185, 205, 252, 295, 330, 339, 368, 394, 402, 459, 487, 519, 601, 603, 622, 668, 682, 718, 742, 785, 822, 848, 851, 905, 909, 933, 942, 956, 982, 992, 999, 1006, 1041, 1048, 1075, 1088, 1105, 1124, 1144, 1154, 1214, 1239, 1243, 1254, 1264, 1301, 1314, 1320, 1337, 1368, 1381, 1388, 1390, 1401, 1404, 1410, 1424, 1471, 1478, 1484, 1489, 1491, 1506, 1511, 1514, 1766, 3026, 3050, 3051, 3057, 3064, 3077, 3081, 3095, 3107, 3109, 3122, 3125, 3130, 3155, 3166, 3585
Zero-point energy: 698 kJ/mol
Entropy at 298.15 K (vibrations below 60 cm^-1 counted as 60): 515.1 J/(mol K)
Rotational constants (GHz): 0.698, 0.457, 0.341

## CC(=O)[C@]12NC[C@H]1CS[C@@H](Br)C[C@@](OCCF)(C(C)=O)N2, C13H20BrFN2O3S

Vibrational wavenumbers, cm⁻¹: 29, 36, 46, 55, 64, 79, 81, 96, 116, 126, 134, 143, 148, 180, 202, 210, 224, 252, 266, 272, 290, 300, 329, 358, 373, 396, 403, 431, 464, 484, 526, 548, 576, 579, 608, 631, 647, 692, 719, 738, 752, 797, 815, 859, 877, 891, 913, 924, 946, 972, 979, 1000, 1008, 1025, 1037, 1052, 1068, 1088, 1095, 1104, 1107, 1145, 1151, 1156, 1170, 1175, 1202, 1214, 1240, 1245, 1253, 1264, 1270, 1296, 1303, 1316, 1320, 1353, 1375, 1390, 1393, 1398, 1406, 1412, 1446, 1468, 1471, 1477, 1482, 1486, 1504, 1505, 1515, 1520, 1592, 1758, 1776, 3014, 3047, 3049, 3051, 3059, 3062, 3062, 3077, 3092, 3105, 3111, 3122, 3123, 3123, 3142, 3154, 3162, 3164, 3473, 3492
Zero-point energy: 869 kJ/mol
Entropy at 298.15 K (vibrations below 60 cm^-1 counted as 60): 661.7 J/(mol K)
Rotational constants (GHz): 0.258, 0.201, 0.153

## CC(=O)[C@]12NC[C@@H]1CS[C@H](Br)C[C@@](OCCF)(C(C)=O)N2, C13H20BrFN2O3S

Vibrational wavenumbers, cm⁻¹: 30, 52, 53, 57, 69, 81, 85, 102, 110, 130, 165, 173, 178, 187, 199, 216, 228, 251, 261, 284, 294, 303, 326, 348, 365, 383, 400, 418, 456, 493, 536, 542, 588, 597, 611, 639, 650, 674, 687, 730, 748, 770, 812, 835, 867, 898, 901, 927, 947, 982, 992, 1011, 1026, 1031, 1037, 1055, 1061, 1086, 1094, 1102, 1110, 1141, 1143, 1150, 1173, 1180, 1186, 1214, 1217, 1229, 1251, 1265, 1268, 1282, 1300, 1306, 1313, 1328, 1367, 1374, 1393, 1399, 1402, 1409, 1443, 1470, 1475, 1477, 1485, 1489, 1497, 1497, 1505, 1521, 1528, 1760, 1771, 3013, 3035, 3055, 3056, 3057, 3064, 3065, 3083, 3100, 3112, 3118, 3126, 3133, 3136, 3143, 3152, 3166, 3176, 3510, 3525
Zero-point energy: 869 kJ/mol
Entropy at 298.15 K (vibrations below 60 cm^-1 counted as 60): 655.2 J/(mol K)
Rotational constants (GHz): 0.292, 0.206, 0.146